## Bond strengths of CC(=O)NCC([SiH3])CN (computed, isolated molecules, 298.15 K, machine-learned potential, ±2 kJ/mol)

bond: radicals formed | bond dissociation enthalpy (kJ/mol)
N-H: CC(=O)[N]CC([SiH3])CN + [H] | 451
N-H: CC(=O)NCC([SiH3])C[NH] + [H] | 425
C-N: C[C]=O + [NH]CC([SiH3])CN | 412
C-H: [CH2]C(=O)NCC([SiH3])CN + [H] | 412
C-H: CC(=O)NC[C]([SiH3])CN + [H] | 405
C-N: CC([NH])=O + [CH2]C([SiH3])CN | 404
C-H: CC(=O)NCC([SiH3])[CH]N + [H] | 389
C-H: CC(=O)N[CH]C([SiH3])CN + [H] | 386
Si-H: CC(=O)NCC([SiH2])CN + [H] | 386
C-C: [CH3] + NCC([SiH3])CN[C]=O | 373
C-N: [CH2]C([SiH3])CNC(C)=O + [NH2] | 360
C-Si: CC(=O)NC[CH]CN + [SiH3] | 357
C-C: CC(=O)NC[CH][SiH3] + [CH2]N | 343
C-C: [CH2]NC(C)=O + NC[CH][SiH3] | 339